## Bond dissociation enthalpy by substituent, computed (isolated molecules, 298.15 K, machine-learned potential, ±0.5 kcal/mol)

substituent: molecule, product, bond dissociation enthalpy (kcal/mol)
- chloro: ClC1CN(Cl)CCO1, ClC1[CH]N(Cl)CCO1 + [H], 93.2
- cyano: N#CC1CN(Cl)CCO1, N#CC1[CH]N(Cl)CCO1 + [H], 94.9
- tert-butyl: CC(C)(C)C1CN(Cl)CCO1, CC(C)(C)C1[CH]N(Cl)CCO1 + [H], 95.8
- ethyl: CCC1CN(Cl)CCO1, CCC1[CH]N(Cl)CCO1 + [H], 96.5
- methyl: CC1CN(Cl)CCO1, CC1[CH]N(Cl)CCO1 + [H], 96.5
- vinyl: C=CC1CN(Cl)CCO1, C=CC1[CH]N(Cl)CCO1 + [H], 96.8